**Calculated bond strengths of O=CC1CCC(C2CC2)CC1c1ccccc1 (gas phase, 298.15 K, ±0.03 eV)**

bond: radicals formed; bond dissociation enthalpy (eV)
- C-C: [CH]=O (formyl radical) + [CH]1CCC(C2CC2)CC1c1ccccc1; 3.574
- C-C: O=CC1CC[CH]CC1c1ccccc1 + [CH]1CC1; 4.276
- C-C: O=CC1[CH]CC(C2CC2)CC1 + [c]1ccccc1 (phenyl radical); 4.415
- C-H: O=[C]C1CCC(C2CC2)CC1c1ccccc1 + [H] (hydrogen atom); 3.861
- C-H: O=C[C]1CCC(C2CC2)CC1c1ccccc1 + [H] (hydrogen atom); 3.835
- C-H: O=CC1[CH]CC(C2CC2)CC1c1ccccc1 + [H] (hydrogen atom); 4.298
- C-H: O=CC1C[CH]C(C2CC2)CC1c1ccccc1 + [H] (hydrogen atom); 4.323
- C-H: O=CC1CC[C](C2CC2)CC1c1ccccc1 + [H] (hydrogen atom); 4.179
- C-H: O=CC1CCC([C]2CC2)CC1c1ccccc1 + [H] (hydrogen atom); 4.620
- C-H: O=CC1CCC(C2[CH]C2)CC1c1ccccc1 + [H] (hydrogen atom); 4.718
- C-H: O=CC1CCC(C2CC2)[CH]C1c1ccccc1 + [H] (hydrogen atom); 4.308
- C-H: O=CC1CCC(C2CC2)C[C]1c1ccccc1 + [H] (hydrogen atom); 3.855
- C-H: O=CC1CCC(C2CC2)CC1c1[c]cccc1 + [H] (hydrogen atom); 4.850
- C-H: O=CC1CCC(C2CC2)CC1c1c[c]ccc1 + [H] (hydrogen atom); 4.878
- C-H: O=CC1CCC(C2CC2)CC1c1cc[c]cc1 + [H] (hydrogen atom); 4.899